Reaction enthalpies from bond strengths (calculated, gas phase, 298.15 K, bond dissociation enthalpies in kcal/mol, machine-learned potential, ±0.5 kcal/mol)

NC(=O)c1cc(N)no1 + chloromethane, CCl -> acetamide, CC(N)=O + Nc1cc(Cl)on1
Broken: C-C in NC(=O)c1cc(N)no1 107.0, C-Cl in chloromethane, CCl 83.6
Formed: C-C in acetamide, CC(N)=O 87.7, C-Cl in Nc1cc(Cl)on1 99.2
ΔH = 190.6 - 186.9 = 3.7 kcal/mol

COC(C)(O)C1CCC1 + hydrogen peroxide, OO -> COC(C)(O)O + hydroxycyclobutane, OC1CCC1
Broken: C-C in COC(C)(O)C1CCC1 88.8, O-O in hydrogen peroxide, OO 50.1
Formed: C-O in COC(C)(O)O 103.0, C-O in hydroxycyclobutane, OC1CCC1 97.7
ΔH = 138.9 - 200.7 = -61.8 kcal/mol

N#CC1CCC(CO)C1 + chloromethane, CCl -> methane, C + N#CC1CCC(CO)C1Cl
Broken: H-C in N#CC1CCC(CO)C1 98.9, C-Cl in chloromethane, CCl 83.6
Formed: H-C in methane, C 104.7, C-Cl in N#CC1CCC(CO)C1Cl 83.2
ΔH = 182.5 - 187.9 = -5.4 kcal/mol

CSCC=CC(N)=O + water, O -> NC(=O)C=CCO + methanethiol, CS
Broken: C-S in CSCC=CC(N)=O 57.2, O-H in water, O 118.6
Formed: C-O in NC(=O)C=CCO 77.8, S-H in methanethiol, CS 86.1
ΔH = 175.8 - 163.9 = 11.9 kcal/mol

N#CC(N)C[SiH3] + chloromethane, CCl -> C[SiH3] + N#CC(N)CCl
Broken: Si-C in N#CC(N)C[SiH3] 86.7, C-Cl in chloromethane, CCl 83.6
Formed: Si-C in C[SiH3] 88.8, C-Cl in N#CC(N)CCl 84.7
ΔH = 170.3 - 173.5 = -3.2 kcal/mol

CC(C)C1CC(N)CO1 + water, O -> CC(O)C1CC(N)CO1 + methane, C
Broken: C-C in CC(C)C1CC(N)CO1 89.4, O-H in water, O 118.6
Formed: C-O in CC(O)C1CC(N)CO1 97.9, C-H in methane, C 104.7
ΔH = 208.0 - 202.6 = 5.4 kcal/mol